# Computed conformers (isolated molecules, atoms numbered as in the SMILES, hydrogens last, ±0.004 eV)

## C(=C\c1ccc2ncccc2c1)/c1ccccc1

| conformer | shape | relative energy (eV) |
| --- | --- | --- |
| 1 | C1-C2-C3-C4 -2°; C2-C1-C13-C14 -8° | 0.000 |
| 2 | C1-C2-C3-C4 159°; C2-C1-C13-C14 -13° | 0.032 |
| 3 | C1-C2-C3-C4 -179°; C2-C1-C13-C14 0° | 0.036 |

## C(=C/c1ccc[nH]1)/c1ccccc1

| conformer | shape | relative energy (eV) |
| --- | --- | --- |
| 1 | C1-C2-C3-C4 172°; C2-C1-C8-C9 133° | 0.000 |
| 2 | C1-C2-C3-C4 -15°; C2-C1-C8-C9 -48° | 0.103 |

## C(=C\c1ccc[nH]1)/c1ccccc1

| conformer | shape | relative energy (eV) |
| --- | --- | --- |
| 1 | C1-C2-C3-C4 180°; C2-C1-C8-C9 -180° | 0.000 |
| 2 | C1-C2-C3-C4 0°; C2-C1-C8-C9 -180° | 0.042 |

## C(=C/c1cccc2c1OCSC2)/c1cc2nsnc2cn1

| conformer | shape | relative energy (eV) |
| --- | --- | --- |
| 1 | C1-C2-C3-C4 131°; C2-C1-C13-C14 -45° | 0.000 |
| 2 | C1-C2-C3-C4 -49°; C2-C1-C13-C14 -37° | 0.021 |
| 3 | C1-C2-C3-C4 -50°; C2-C1-C13-C14 -34° | 0.028 |
| 4 | C1-C2-C3-C4 46°; C2-C1-C13-C14 -159° | 0.071 |

## C(=C/c1cccc2ccccc12)/COc1ccnnn1

| conformer | shape | relative energy (eV) |
| --- | --- | --- |
| 1 | C1-C2-C3-C4 48°; C2-C1-C13-O14 -97°; C1-C13-O14-C15 -76°; C13-O14-C15-C16 -180° | 0.000 |
| 2 | C1-C2-C3-C4 113°; C2-C1-C13-O14 0°; C1-C13-O14-C15 -77°; C13-O14-C15-C16 175° | 0.017 |
| 3 | C1-C2-C3-C4 -55°; C2-C1-C13-O14 -118°; C1-C13-O14-C15 -78°; C13-O14-C15-C16 180° | 0.034 |
| 4 | C1-C2-C3-C4 -117°; C2-C1-C13-O14 -115°; C1-C13-O14-C15 -78°; C13-O14-C15-C16 -178° | 0.053 |

## C(=C\c1cccc2ccccc12)/COc1ccnnn1

| conformer | shape | relative energy (eV) |
| --- | --- | --- |
| 1 | C1-C2-C3-C4 -44°; C2-C1-C13-O14 110°; C1-C13-O14-C15 -76°; C13-O14-C15-C16 172° | 0.000 |
| 2 | C1-C2-C3-C4 -42°; C2-C1-C13-O14 111°; C1-C13-O14-C15 -76°; C13-O14-C15-C16 173° | 0.001 |
| 3 | C1-C2-C3-C4 38°; C2-C1-C13-O14 -110°; C1-C13-O14-C15 -78°; C13-O14-C15-C16 180° | 0.054 |
| 4 | C1-C2-C3-C4 -39°; C2-C1-C13-O14 -111°; C1-C13-O14-C15 -77°; C13-O14-C15-C16 -179° | 0.062 |
| 5 | C1-C2-C3-C4 -38°; C2-C1-C13-O14 123°; C1-C13-O14-C15 178°; C13-O14-C15-C16 -180° | 0.063 |